Bond strengths (computed, gas phase, 298.15 K, ±0.5 kcal/mol):

COc1ccc(CC(O)=CN(C)C)cc1:

{"bond": "C-N", "radicals_formed": "C[N]C=C(O)Cc1ccc(OC)cc1 + [CH3]", "bond_dissociation_enthalpy_kcal_per_mol": 59.2}
{"bond": "C-O", "radicals_formed": "[CH3] + CN(C)C=C(O)Cc1ccc([O])cc1", "bond_dissociation_enthalpy_kcal_per_mol": 64.0}
{"bond": "O-H", "radicals_formed": "COc1ccc(CC([O])=CN(C)C)cc1 + [H]", "bond_dissociation_enthalpy_kcal_per_mol": 72.7}
{"bond": "C-H", "radicals_formed": "COc1ccc([CH]C(O)=CN(C)C)cc1 + [H]", "bond_dissociation_enthalpy_kcal_per_mol": 83.1}
{"bond": "C-C", "radicals_formed": "COc1cc[c]cc1 + [CH2]C(O)=CN(C)C", "bond_dissociation_enthalpy_kcal_per_mol": 91.7}
{"bond": "C-H", "radicals_formed": "[CH2]N(C)C=C(O)Cc1ccc(OC)cc1 + [H]", "bond_dissociation_enthalpy_kcal_per_mol": 92.5}
{"bond": "C-C", "radicals_formed": "[CH2]c1ccc(OC)cc1 + CN(C)C=[C]O", "bond_dissociation_enthalpy_kcal_per_mol": 93.8}
{"bond": "C-N", "radicals_formed": "[CH]=C(O)Cc1ccc(OC)cc1 + C[N]C", "bond_dissociation_enthalpy_kcal_per_mol": 96.3}
{"bond": "C-H", "radicals_formed": "[CH2]Oc1ccc(CC(O)=CN(C)C)cc1 + [H]", "bond_dissociation_enthalpy_kcal_per_mol": 97.5}
{"bond": "C-O", "radicals_formed": "C[O] + CN(C)C=C(O)Cc1cc[c]cc1", "bond_dissociation_enthalpy_kcal_per_mol": 101.7}
{"bond": "C-H", "radicals_formed": "COc1ccc(CC(O)=[C]N(C)C)cc1 + [H]", "bond_dissociation_enthalpy_kcal_per_mol": 106.1}
{"bond": "C-O", "radicals_formed": "COc1ccc(C[C]=CN(C)C)cc1 + [OH]", "bond_dissociation_enthalpy_kcal_per_mol": 110.2}
{"bond": "C-H", "radicals_formed": "COc1[c]cc(CC(O)=CN(C)C)cc1 + [H]", "bond_dissociation_enthalpy_kcal_per_mol": 112.5}
{"bond": "C-H", "radicals_formed": "COc1c[c]c(CC(O)=CN(C)C)cc1 + [H]", "bond_dissociation_enthalpy_kcal_per_mol": 112.6}

CP(C)CC(O)=CCCl:

{"bond": "C-P", "radicals_formed": "C[P]C + [CH2]C(O)=CCCl", "bond_dissociation_enthalpy_kcal_per_mol": 61.3}
{"bond": "C-Cl", "radicals_formed": "[CH2]C=C(O)CP(C)C + [Cl]", "bond_dissociation_enthalpy_kcal_per_mol": 69.1}
{"bond": "C-P", "radicals_formed": "[CH3] + C[P]CC(O)=CCCl", "bond_dissociation_enthalpy_kcal_per_mol": 74.9}
{"bond": "O-H", "radicals_formed": "CP(C)CC([O])=CCCl + [H]", "bond_dissociation_enthalpy_kcal_per_mol": 82.5}
{"bond": "C-H", "radicals_formed": "CP(C)CC(O)=C[CH]Cl + [H]", "bond_dissociation_enthalpy_kcal_per_mol": 84.2}
{"bond": "C-H", "radicals_formed": "CP(C)[CH]C(O)=CCCl + [H]", "bond_dissociation_enthalpy_kcal_per_mol": 84.9}
{"bond": "C-H", "radicals_formed": "[CH2]P(C)CC(O)=CCCl + [H]", "bond_dissociation_enthalpy_kcal_per_mol": 98.1}
{"bond": "C-C", "radicals_formed": "[CH2]P(C)C + O[C]=CCCl", "bond_dissociation_enthalpy_kcal_per_mol": 99.2}
{"bond": "C-C", "radicals_formed": "[CH]=C(O)CP(C)C + [CH2]Cl", "bond_dissociation_enthalpy_kcal_per_mol": 102.4}
{"bond": "C-O", "radicals_formed": "CP(C)C[C]=CCCl + [OH]", "bond_dissociation_enthalpy_kcal_per_mol": 109.7}
{"bond": "C-H", "radicals_formed": "CP(C)CC(O)=[C]CCl + [H]", "bond_dissociation_enthalpy_kcal_per_mol": 112.5}

CS(=O)(=O)C=C(O)CC(F)(F)F:

{"bond": "C-S", "radicals_formed": "[CH3] + O=[S](=O)C=C(O)CC(F)(F)F", "bond_dissociation_enthalpy_kcal_per_mol": 73.4}
{"bond": "C-C", "radicals_formed": "[CH2]C(O)=CS(C)(=O)=O + F[C](F)F", "bond_dissociation_enthalpy_kcal_per_mol": 88.0}
{"bond": "C-S", "radicals_formed": "C[S](=O)=O + [CH]=C(O)CC(F)(F)F", "bond_dissociation_enthalpy_kcal_per_mol": 89.4}
{"bond": "C-H", "radicals_formed": "CS(=O)(=O)C=C(O)[CH]C(F)(F)F + [H]", "bond_dissociation_enthalpy_kcal_per_mol": 93.9}
{"bond": "O-H", "radicals_formed": "CS(=O)(=O)C=C([O])CC(F)(F)F + [H]", "bond_dissociation_enthalpy_kcal_per_mol": 96.5}
{"bond": "C-C", "radicals_formed": "CS(=O)(=O)C=[C]O + [CH2]C(F)(F)F", "bond_dissociation_enthalpy_kcal_per_mol": 102.3}
{"bond": "C-H", "radicals_formed": "[CH2]S(=O)(=O)C=C(O)CC(F)(F)F + [H]", "bond_dissociation_enthalpy_kcal_per_mol": 103.9}
{"bond": "C-O", "radicals_formed": "CS(=O)(=O)C=[C]CC(F)(F)F + [OH]", "bond_dissociation_enthalpy_kcal_per_mol": 114.4}
{"bond": "C-H", "radicals_formed": "CS(=O)(=O)[C]=C(O)CC(F)(F)F + [H]", "bond_dissociation_enthalpy_kcal_per_mol": 115.7}
{"bond": "C-F", "radicals_formed": "CS(=O)(=O)C=C(O)C[C](F)F + [F]", "bond_dissociation_enthalpy_kcal_per_mol": 126.8}

CS(=O)(=O)CC(O)=CC1CC1:

{"bond": "C-S", "radicals_formed": "C[S](=O)=O + [CH2]C(O)=CC1CC1", "bond_dissociation_enthalpy_kcal_per_mol": 61.4}
{"bond": "C-S", "radicals_formed": "[CH3] + O=[S](=O)CC(O)=CC1CC1", "bond_dissociation_enthalpy_kcal_per_mol": 73.2}
{"bond": "O-H", "radicals_formed": "CS(=O)(=O)CC([O])=CC1CC1 + [H]", "bond_dissociation_enthalpy_kcal_per_mol": 81.8}
{"bond": "C-H", "radicals_formed": "CS(=O)(=O)[CH]C(O)=CC1CC1 + [H]", "bond_dissociation_enthalpy_kcal_per_mol": 85.4}
{"bond": "C-H", "radicals_formed": "CS(=O)(=O)CC(O)=C[C]1CC1 + [H]", "bond_dissociation_enthalpy_kcal_per_mol": 94.3}
{"bond": "C-H", "radicals_formed": "[CH2]S(=O)(=O)CC(O)=CC1CC1 + [H]", "bond_dissociation_enthalpy_kcal_per_mol": 104.7}
{"bond": "C-C", "radicals_formed": "[CH2]S(C)(=O)=O + O[C]=CC1CC1", "bond_dissociation_enthalpy_kcal_per_mol": 108.6}
{"bond": "C-H", "radicals_formed": "CS(=O)(=O)CC(O)=CC1[CH]C1 + [H]", "bond_dissociation_enthalpy_kcal_per_mol": 109.3}
{"bond": "C-H", "radicals_formed": "CS(=O)(=O)CC(O)=[C]C1CC1 + [H]", "bond_dissociation_enthalpy_kcal_per_mol": 111.5}
{"bond": "C-O", "radicals_formed": "CS(=O)(=O)C[C]=CC1CC1 + [OH]", "bond_dissociation_enthalpy_kcal_per_mol": 112.4}
{"bond": "C-C", "radicals_formed": "[CH]=C(O)CS(C)(=O)=O + [CH]1CC1", "bond_dissociation_enthalpy_kcal_per_mol": 115.1}

CS(=O)(=O)CC(O)=CC1CCC1:

{"bond": "C-S", "radicals_formed": "C[S](=O)=O + [CH2]C(O)=CC1CCC1", "bond_dissociation_enthalpy_kcal_per_mol": 61.2}
{"bond": "C-S", "radicals_formed": "[CH3] + O=[S](=O)CC(O)=CC1CCC1", "bond_dissociation_enthalpy_kcal_per_mol": 73.4}
{"bond": "O-H", "radicals_formed": "CS(=O)(=O)CC([O])=CC1CCC1 + [H]", "bond_dissociation_enthalpy_kcal_per_mol": 83.2}
{"bond": "C-H", "radicals_formed": "CS(=O)(=O)CC(O)=C[C]1CCC1 + [H]", "bond_dissociation_enthalpy_kcal_per_mol": 83.9}
{"bond": "C-H", "radicals_formed": "CS(=O)(=O)[CH]C(O)=CC1CCC1 + [H]", "bond_dissociation_enthalpy_kcal_per_mol": 86.6}
{"bond": "C-H", "radicals_formed": "CS(=O)(=O)CC(O)=CC1C[CH]C1 + [H]", "bond_dissociation_enthalpy_kcal_per_mol": 100.4}
{"bond": "C-H", "radicals_formed": "CS(=O)(=O)CC(O)=CC1[CH]CC1 + [H]", "bond_dissociation_enthalpy_kcal_per_mol": 100.8}
{"bond": "C-H", "radicals_formed": "[CH2]S(=O)(=O)CC(O)=CC1CCC1 + [H]", "bond_dissociation_enthalpy_kcal_per_mol": 104.7}
{"bond": "C-C", "radicals_formed": "[CH]=C(O)CS(C)(=O)=O + [CH]1CCC1", "bond_dissociation_enthalpy_kcal_per_mol": 106.4}
{"bond": "C-C", "radicals_formed": "[CH2]S(C)(=O)=O + O[C]=CC1CCC1", "bond_dissociation_enthalpy_kcal_per_mol": 107.7}
{"bond": "C-H", "radicals_formed": "CS(=O)(=O)CC(O)=[C]C1CCC1 + [H]", "bond_dissociation_enthalpy_kcal_per_mol": 111.5}
{"bond": "C-O", "radicals_formed": "CS(=O)(=O)C[C]=CC1CCC1 + [OH]", "bond_dissociation_enthalpy_kcal_per_mol": 113.0}

CS(=O)(=O)CC(O)=CCc1ccccc1:

{"bond": "C-S", "radicals_formed": "C[S](=O)=O + [CH2]C(O)=CCc1ccccc1", "bond_dissociation_enthalpy_kcal_per_mol": 62.4}
{"bond": "C-S", "radicals_formed": "[CH3] + O=[S](=O)CC(O)=CCc1ccccc1", "bond_dissociation_enthalpy_kcal_per_mol": 74.3}
{"bond": "C-H", "radicals_formed": "CS(=O)(=O)CC(O)=C[CH]c1ccccc1 + [H]", "bond_dissociation_enthalpy_kcal_per_mol": 83.4}
{"bond": "O-H", "radicals_formed": "CS(=O)(=O)CC([O])=CCc1ccccc1 + [H]", "bond_dissociation_enthalpy_kcal_per_mol": 84.1}
{"bond": "C-H", "radicals_formed": "CS(=O)(=O)[CH]C(O)=CCc1ccccc1 + [H]", "bond_dissociation_enthalpy_kcal_per_mol": 86.6}
{"bond": "C-C", "radicals_formed": "[CH2]C=C(O)CS(C)(=O)=O + [c]1ccccc1", "bond_dissociation_enthalpy_kcal_per_mol": 87.3}
{"bond": "C-C", "radicals_formed": "[CH]=C(O)CS(C)(=O)=O + [CH2]c1ccccc1", "bond_dissociation_enthalpy_kcal_per_mol": 94.0}
{"bond": "C-H", "radicals_formed": "[CH2]S(=O)(=O)CC(O)=CCc1ccccc1 + [H]", "bond_dissociation_enthalpy_kcal_per_mol": 104.7}
{"bond": "C-C", "radicals_formed": "[CH2]S(C)(=O)=O + O[C]=CCc1ccccc1", "bond_dissociation_enthalpy_kcal_per_mol": 108.7}
{"bond": "C-H", "radicals_formed": "CS(=O)(=O)CC(O)=[C]Cc1ccccc1 + [H]", "bond_dissociation_enthalpy_kcal_per_mol": 112.2}
{"bond": "C-H", "radicals_formed": "CS(=O)(=O)CC(O)=CCc1c[c]ccc1 + [H]", "bond_dissociation_enthalpy_kcal_per_mol": 112.5}
{"bond": "C-H", "radicals_formed": "CS(=O)(=O)CC(O)=CCc1[c]cccc1 + [H]", "bond_dissociation_enthalpy_kcal_per_mol": 112.5}
{"bond": "C-H", "radicals_formed": "CS(=O)(=O)CC(O)=CCc1cc[c]cc1 + [H]", "bond_dissociation_enthalpy_kcal_per_mol": 112.9}
{"bond": "C-O", "radicals_formed": "CS(=O)(=O)C[C]=CCc1ccccc1 + [OH]", "bond_dissociation_enthalpy_kcal_per_mol": 113.1}

CS(=O)(=O)CC(O)=C[SiH3]:

{"bond": "C-S", "radicals_formed": "C[S](=O)=O + [CH2]C(O)=C[SiH3]", "bond_dissociation_enthalpy_kcal_per_mol": 61.5}
{"bond": "C-S", "radicals_formed": "[CH3] + O=[S](=O)CC(O)=C[SiH3]", "bond_dissociation_enthalpy_kcal_per_mol": 74.2}
{"bond": "C-H", "radicals_formed": "CS(=O)(=O)[CH]C(O)=C[SiH3] + [H]", "bond_dissociation_enthalpy_kcal_per_mol": 87.2}
{"bond": "O-H", "radicals_formed": "CS(=O)(=O)CC([O])=C[SiH3] + [H]", "bond_dissociation_enthalpy_kcal_per_mol": 87.3}
{"bond": "Si-H", "radicals_formed": "CS(=O)(=O)CC(O)=C[SiH2] + [H]", "bond_dissociation_enthalpy_kcal_per_mol": 89.8}
{"bond": "C-Si", "radicals_formed": "[CH]=C(O)CS(C)(=O)=O + [SiH3]", "bond_dissociation_enthalpy_kcal_per_mol": 103.0}
{"bond": "C-H", "radicals_formed": "[CH2]S(=O)(=O)CC(O)=C[SiH3] + [H]", "bond_dissociation_enthalpy_kcal_per_mol": 104.9}
{"bond": "C-C", "radicals_formed": "[CH2]S(C)(=O)=O + O[C]=C[SiH3]", "bond_dissociation_enthalpy_kcal_per_mol": 104.9}
{"bond": "C-H", "radicals_formed": "CS(=O)(=O)CC(O)=[C][SiH3] + [H]", "bond_dissociation_enthalpy_kcal_per_mol": 107.5}
{"bond": "C-O", "radicals_formed": "CS(=O)(=O)C[C]=C[SiH3] + [OH]", "bond_dissociation_enthalpy_kcal_per_mol": 110.8}

CS(=O)(=O)CC(O)=Cc1ccc(Cl)cc1:

{"bond": "C-S", "radicals_formed": "C[S](=O)=O + [CH2]C(O)=Cc1ccc(Cl)cc1", "bond_dissociation_enthalpy_kcal_per_mol": 57.8}
{"bond": "C-S", "radicals_formed": "[CH3] + O=[S](=O)CC(O)=Cc1ccc(Cl)cc1", "bond_dissociation_enthalpy_kcal_per_mol": 73.7}
{"bond": "O-H", "radicals_formed": "CS(=O)(=O)CC([O])=Cc1ccc(Cl)cc1 + [H]", "bond_dissociation_enthalpy_kcal_per_mol": 79.0}
{"bond": "C-H", "radicals_formed": "CS(=O)(=O)[CH]C(O)=Cc1ccc(Cl)cc1 + [H]", "bond_dissociation_enthalpy_kcal_per_mol": 82.0}
{"bond": "C-Cl", "radicals_formed": "CS(=O)(=O)CC(O)=Cc1cc[c]cc1 + [Cl]", "bond_dissociation_enthalpy_kcal_per_mol": 97.4}
{"bond": "C-H", "radicals_formed": "[CH2]S(=O)(=O)CC(O)=Cc1ccc(Cl)cc1 + [H]", "bond_dissociation_enthalpy_kcal_per_mol": 104.8}
{"bond": "C-C", "radicals_formed": "[CH2]S(C)(=O)=O + O[C]=Cc1ccc(Cl)cc1", "bond_dissociation_enthalpy_kcal_per_mol": 107.5}
{"bond": "C-H", "radicals_formed": "CS(=O)(=O)CC(O)=[C]c1ccc(Cl)cc1 + [H]", "bond_dissociation_enthalpy_kcal_per_mol": 108.2}
{"bond": "C-H", "radicals_formed": "CS(=O)(=O)CC(O)=Cc1[c]cc(Cl)cc1 + [H]", "bond_dissociation_enthalpy_kcal_per_mol": 112.8}
{"bond": "C-O", "radicals_formed": "CS(=O)(=O)C[C]=Cc1ccc(Cl)cc1 + [OH]", "bond_dissociation_enthalpy_kcal_per_mol": 113.1}
{"bond": "C-H", "radicals_formed": "CS(=O)(=O)CC(O)=Cc1c[c]c(Cl)cc1 + [H]", "bond_dissociation_enthalpy_kcal_per_mol": 114.3}
{"bond": "C-C", "radicals_formed": "[CH]=C(O)CS(C)(=O)=O + Clc1cc[c]cc1", "bond_dissociation_enthalpy_kcal_per_mol": 121.7}